Proton affinities of O=C(CCc1ccccc1)ON=CCCO, calculated (isolated molecules, 298.15 K, from a machine-learned potential, ±0.6 kcal/mol)

{"ion_formed": "O=C(CCc1ccccc1)O[NH+]=CCCO", "atom": "N", "proton_affinity_kcal_per_mol": 219.5}
{"ion_formed": "OCCC=NOC(=[OH+])CCc1ccccc1", "atom": "O", "proton_affinity_kcal_per_mol": 211.3}